Bond dissociation enthalpies (calculated, gas phase, 298.15 K, some bonds left out, from a machine-learned potential, ±0.02 eV)

**CN1CCN(O)CC1**

bond	radicals formed	bond dissociation enthalpy (eV)
C-N	methyl radical ([CH3]) + ON1CC[N]CC1	3.488
N-O	CN1CC[N]CC1 + hydroxyl radical ([OH])	2.749
C-H	[CH2]N1CCN(O)CC1 + hydrogen atom ([H])	4.035
C-H	CN1[CH]CN(O)CC1 + hydrogen atom ([H])	4.033
C-H	CN1C[CH]N(O)CC1 + hydrogen atom ([H])	4.182
O-H	CN1CCN([O])CC1 + hydrogen atom ([H])	3.252

**C=CCCC(C)OC(=O)CCc1ccccc1**

bond	radicals formed	bond dissociation enthalpy (eV)
C-C	vinyl radical ([CH]=C) + [CH2]CC(C)OC(=O)CCc1ccccc1	4.352
C-C	allyl radical ([CH2]C=C) + [CH2]C(C)OC(=O)CCc1ccccc1	3.324
C-C	[CH2]CC=C + C[CH]OC(=O)CCc1ccccc1	3.925
C-C	C=CCC[CH]OC(=O)CCc1ccccc1 + methyl radical ([CH3])	3.946
C-O	C=CCC[CH]C + [O]C(=O)CCc1ccccc1	3.999
C-O	C=CCCC(C)[O] + O=[C]CCc1ccccc1	4.410
C-C	C=CCCC(C)O[C]=O + [CH2]Cc1ccccc1	4.088
C-C	[CH2]C(=O)OC(C)CCC=C + benzyl radical ([CH2]c1ccccc1)	3.257
C-C	[CH2]CC(=O)OC(C)CCC=C + phenyl radical ([c]1ccccc1)	4.498
C-H	[CH]=CCCC(C)OC(=O)CCc1ccccc1 + hydrogen atom ([H])	4.799
C-H	C=[C]CCC(C)OC(=O)CCc1ccccc1 + hydrogen atom ([H])	4.653
C-H	C=C[CH]CC(C)OC(=O)CCc1ccccc1 + hydrogen atom ([H])	3.678
C-H	C=CC[CH]C(C)OC(=O)CCc1ccccc1 + hydrogen atom ([H])	4.356
C-H	C=CCC[C](C)OC(=O)CCc1ccccc1 + hydrogen atom ([H])	4.285
C-H	[CH2]C(CCC=C)OC(=O)CCc1ccccc1 + hydrogen atom ([H])	4.432
C-H	C=CCCC(C)OC(=O)[CH]Cc1ccccc1 + hydrogen atom ([H])	4.139
C-H	C=CCCC(C)OC(=O)C[CH]c1ccccc1 + hydrogen atom ([H])	3.850
C-H	C=CCCC(C)OC(=O)CCc1[c]cccc1 + hydrogen atom ([H])	4.897
C-H	C=CCCC(C)OC(=O)CCc1c[c]ccc1 + hydrogen atom ([H])	4.893
C-H	C=CCCC(C)OC(=O)CCc1cc[c]cc1 + hydrogen atom ([H])	4.894

**COC(=O)c1ccc2nc(OC(C)=O)[nH]c2c1**

bond	radicals formed	bond dissociation enthalpy (eV)
C-O	methyl radical ([CH3]) + CC(=O)Oc1nc2ccc(C([O])=O)cc2[nH]1	3.779
C-O	methoxy radical (C[O]) + CC(=O)Oc1nc2ccc([C]=O)cc2[nH]1	4.345
C-C	CO[C]=O + CC(=O)Oc1nc2cc[c]cc2[nH]1	4.734
C-O	COC(=O)c1ccc2n[c][nH]c2c1 + CC([O])=O	4.620
C-O	COC(=O)c1ccc2nc([O])[nH]c2c1 + acetyl radical (C[C]=O)	2.959
C-C	COC(=O)c1ccc2nc(O[C]=O)[nH]c2c1 + methyl radical ([CH3])	4.175
C-H	[CH2]OC(=O)c1ccc2nc(OC(C)=O)[nH]c2c1 + hydrogen atom ([H])	4.297
C-H	COC(=O)c1[c]cc2nc(OC(C)=O)[nH]c2c1 + hydrogen atom ([H])	4.943
C-H	COC(=O)c1c[c]c2nc(OC(C)=O)[nH]c2c1 + hydrogen atom ([H])	4.983
C-H	[CH2]C(=O)Oc1nc2ccc(C(=O)OC)cc2[nH]1 + hydrogen atom ([H])	4.255
N-H	COC(=O)c1ccc2c(c1)[N]C(OC(C)=O)=N2 + hydrogen atom ([H])	4.364
C-H	COC(=O)c1[c]c2[nH]c(OC(C)=O)nc2cc1 + hydrogen atom ([H])	4.981

**FN1CCC(Cc2ccccc2)C1**

bond	radicals formed	bond dissociation enthalpy (eV)
F-N	fluorine atom ([F]) + c1ccc(CC2CC[N]C2)cc1	3.001
C-C	FN1C[CH]CC1 + benzyl radical ([CH2]c1ccccc1)	3.281
C-C	[CH2]C1CCN(F)C1 + phenyl radical ([c]1ccccc1)	4.472
C-H	FN1C[CH]C(Cc2ccccc2)C1 + hydrogen atom ([H])	4.268
C-H	FN1CC[C](Cc2ccccc2)C1 + hydrogen atom ([H])	4.185
C-H	FN1CCC([CH]c2ccccc2)C1 + hydrogen atom ([H])	3.841
C-H	FN1CCC(Cc2[c]cccc2)C1 + hydrogen atom ([H])	4.868
C-H	FN1CCC(Cc2c[c]ccc2)C1 + hydrogen atom ([H])	4.877
C-H	FN1CCC(Cc2cc[c]cc2)C1 + hydrogen atom ([H])	4.898

**Cc1ccc(C2CCN2)cc1**

bond	radicals formed	bond dissociation enthalpy (eV)
C-C	methyl radical ([CH3]) + [c]1ccc(C2CCN2)cc1	4.474
C-C	Cc1cc[c]cc1 + [CH]1CCN1	4.380
C-H	[CH2]c1ccc(C2CCN2)cc1 + hydrogen atom ([H])	3.867
C-H	Cc1[c]cc(C2CCN2)cc1 + hydrogen atom ([H])	4.862
C-H	Cc1c[c]c(C2CCN2)cc1 + hydrogen atom ([H])	4.871
C-H	Cc1ccc([C]2CCN2)cc1 + hydrogen atom ([H])	3.553
C-H	Cc1ccc(C2[CH]CN2)cc1 + hydrogen atom ([H])	4.433
C-H	Cc1ccc(C2C[CH]N2)cc1 + hydrogen atom ([H])	4.093
N-H	Cc1ccc(C2CC[N]2)cc1 + hydrogen atom ([H])	4.128

**N#CNc1nnno1**

bond	radicals formed	bond dissociation enthalpy (eV)
C-N	[C]#N + [NH]c1nnno1	4.469
N-H	N#C[N]c1nnno1 + hydrogen atom ([H])	4.100

**COC(=O)CNC(=O)OCN(C)C**

bond	radicals formed	bond dissociation enthalpy (eV)
C-O	methyl radical ([CH3]) + CN(C)COC(=O)NCC([O])=O	3.836
C-O	methoxy radical (C[O]) + CN(C)COC(=O)NC[C]=O	4.367
C-C	CO[C]=O + [CH2]NC(=O)OCN(C)C	3.767
C-N	[CH2]C(=O)OC + CN(C)COC([NH])=O	3.938
C-N	COC(=O)C[NH] + CN(C)CO[C]=O	4.288
C-O	COC(=O)CN[C]=O + CN(C)C[O]	4.278
C-O	COC(=O)CNC([O])=O + [CH2]N(C)C	3.694
C-N	[CH2]OC(=O)NCC(=O)OC + C[N]C	3.591
C-N	C[N]COC(=O)NCC(=O)OC + methyl radical ([CH3])	3.534
C-H	[CH2]OC(=O)CNC(=O)OCN(C)C + hydrogen atom ([H])	4.327
C-H	COC(=O)[CH]NC(=O)OCN(C)C + hydrogen atom ([H])	3.746
N-H	COC(=O)C[N]C(=O)OCN(C)C + hydrogen atom ([H])	4.689
C-H	COC(=O)CNC(=O)O[CH]N(C)C + hydrogen atom ([H])	4.228
C-H	[CH2]N(C)COC(=O)NCC(=O)OC + hydrogen atom ([H])	4.122